Relaxed molecules, computed positions (Å). Atoms in no particular order

H1: at (0.866, -1.914, -0.915)
H2: at (-1.565, -2.120, -0.632)
C3: at (0.948, 0.139, -0.298)
N4: at (-3.220, -0.194, 0.143)
H5: at (-3.636, 0.451, 0.793)
C6: at (0.297, -1.060, -0.571)
H7: at (0.676, 2.159, 0.372)
C8: at (-1.183, 1.107, 0.316)
C9: at (0.190, 1.218, 0.149)
H10: at (2.798, -0.394, -1.255)
H11: at (-1.756, 1.960, 0.655)
N12: at (3.727, -0.382, 1.739)
H13: at (2.721, 1.278, -0.725)
C14: at (-1.833, -0.097, 0.040)
C15: at (3.165, -0.098, 0.769)
H16: at (-3.564, -1.130, 0.283)
C17: at (-1.075, -1.182, -0.407)
C18: at (2.444, 0.259, -0.457)

Bonds of each atom but hydrogen, with their lengths:
C3: C6 1.391, C9 1.392, C18 1.509
N4: H5 1.006, C14 1.394, H16 1.007
C6: H1 1.082, C3 1.391, C17 1.387
C8: C9 1.388, H11 1.082, C14 1.396
C9: C3 1.392, H7 1.082, C8 1.388
N12: C15 1.156
C14: N4 1.394, C8 1.396, C17 1.397
C15: N12 1.156, C18 1.466
C17: H2 1.082, C6 1.387, C14 1.397
C18: C3 1.509, H10 1.090, H13 1.089, C15 1.466

Triple bond: N12#C15
Aromatic bonds: C3:C6, C3:C9, C6:C17, C8:C9, C8:C14, C14:C17

SMILES: N#CCc1ccc(N)cc1

Atoms in the order of the SMILES: N12, C15, C18, C3, C9, C8, C14, N4, C17, C6

H1: at (1.050, 0.882, -1.804)
P2: at (-0.850, 1.062, -0.925)
O3: at (-0.365, 0.133, 0.331)
H4: at (-2.334, 2.408, -0.273)
O5: at (0.477, 1.615, -1.534)
H6: at (-0.251, -1.983, 1.751)
O7: at (-1.795, 0.372, -1.778)
C8: at (0.714, -1.711, 1.338)
Br9: at (1.668, -0.739, 2.715)
C10: at (0.564, -0.827, 0.138)
O11: at (-1.383, 2.319, -0.160)
H12: at (1.306, -2.579, 1.079)
O13: at (1.198, -0.949, -0.877)

Bonds of each atom but hydrogen, with their lengths:
P2: O3 1.636, O5 1.561, O7 1.448, O11 1.565
O3: P2 1.636, C10 1.350
O5: H1 0.969, P2 1.561
O7: P2 1.448
C8: H6 1.084, Br9 1.937, C10 1.498, H12 1.082
Br9: C8 1.937
C10: O3 1.350, C8 1.498, O13 1.203
O11: P2 1.565, H4 0.962
O13: C10 1.203

Double bonds: P2=O7, C10=O13

SMILES: O=C(CBr)OP(=O)(O)O

Atoms in the order of the SMILES: O13, C10, C8, Br9, O3, P2, O7, O5, O11

H1: at (-3.174, 2.602, -0.809)
H2: at (-4.222, 1.495, -2.580)
B3: at (-2.593, 0.900, -1.633)
O4: at (-3.579, 0.785, -2.571)
N5: at (3.309, 1.240, 4.023)
H6: at (-1.579, -1.053, -2.273)
C7: at (-0.518, -0.219, -0.674)
H8: at (0.383, -2.064, -1.322)
C9: at (1.779, -0.360, 1.318)
H10: at (-0.458, 0.607, 0.025)
C11: at (3.080, 0.466, 3.190)
H12: at (2.176, -2.178, 0.232)
C13: at (2.812, -0.495, 2.172)
H14: at (1.138, 0.505, 1.413)
C15: at (0.480, -1.265, -0.597)
C16: at (1.501, -1.331, 0.286)
H17: at (3.479, -1.345, 2.117)
O18: at (-2.491, 1.934, -0.745)
C19: at (-1.521, -0.223, -1.574)

Bonds of each atom but hydrogen, with their lengths:
B3: O4 1.366, O18 1.367, C19 1.554
O4: H2 0.958, B3 1.366
N5: C11 1.160
C7: H10 1.084, C15 1.448, C19 1.348
C9: C13 1.347, H14 1.081, C16 1.444
C11: N5 1.160, C13 1.425
C13: C9 1.347, C11 1.425, H17 1.082
C15: C7 1.448, H8 1.083, C16 1.351
C16: C9 1.444, H12 1.084, C15 1.351
O18: H1 0.958, B3 1.367
C19: B3 1.554, H6 1.087, C7 1.348

Double bonds: C7=C19, C9=C13, C15=C16
Triple bond: N5#C11

SMILES: N#C/C=C/C=C\C=C\B(O)O

Atoms in the order of the SMILES: N5, C11, C13, C9, C16, C15, C7, C19, B3, O4, O18

F1: at (1.731, -1.966, -0.846)
O2: at (1.251, -0.018, 0.110)
C3: at (-0.541, -1.148, -0.643)
H4: at (-1.995, 0.436, 0.032)
C5: at (0.803, -1.118, -0.500)
C6: at (0.307, 1.962, 1.040)
C7: at (-0.986, 0.076, -0.056)
N8: at (0.426, 2.980, 1.578)
H9: at (-1.123, -1.926, -1.100)
C10: at (0.126, 0.723, 0.383)

Bonds of each atom but hydrogen, with their lengths:
F1: C5 1.304
O2: C5 1.335, C10 1.374
C3: C5 1.352, C7 1.429, H9 1.074
C5: F1 1.304, O2 1.335, C3 1.352
C6: N8 1.158, C10 1.414
C7: C3 1.429, H4 1.075, C10 1.359
N8: C6 1.158
C10: O2 1.374, C6 1.414, C7 1.359

Triple bond: C6#N8
Aromatic bonds: O2:C5, O2:C10, C3:C5, C3:C7, C7:C10

SMILES: N#Cc1ccc(F)o1

Atoms in the order of the SMILES: N8, C6, C10, C7, C3, C5, F1, O2

C1: at (-1.985, -0.561, -1.504)
C2: at (0.360, -0.379, -0.299)
C3: at (0.739, 0.930, 0.339)
C4: at (0.407, -0.228, 1.211)
H5: at (-2.928, -0.634, -1.985)
H6: at (-0.535, -0.202, 1.737)
C7: at (-0.910, -0.483, -0.962)
H8: at (1.225, -0.713, 1.718)
H9: at (1.177, -0.930, -0.742)
H10: at (0.044, 1.750, 0.260)
Cl11: at (2.406, 1.453, 0.226)

Bonds of each atom but hydrogen, with their lengths:
C1: H5 1.061, C7 1.206
C2: C3 1.505, C4 1.518, C7 1.436, H9 1.080
C3: C2 1.505, C4 1.487, H10 1.078, Cl11 1.751
C4: C2 1.518, C3 1.487, H6 1.079, H8 1.078
C7: C1 1.206, C2 1.436
Cl11: C3 1.751

Triple bond: C1#C7

SMILES: C#C[C@@H]1C[C@H]1Cl

Atoms in the order of the SMILES: C1, C7, C2, C4, C3, Cl11

H1: at (-0.745, -2.228, -0.420)
H2: at (0.547, 0.236, -1.600)
C3: at (-1.716, 0.961, 0.242)
H4: at (3.185, 1.601, -0.221)
H5: at (-2.859, 2.771, 0.551)
H6: at (3.131, 0.391, -1.516)
H7: at (-0.818, 1.345, 0.709)
H8: at (-4.943, -0.411, -1.377)
C9: at (1.506, -0.652, 0.185)
H10: at (1.076, -1.452, -1.833)
C11: at (-0.478, -1.190, -0.209)
F12: at (-5.090, 2.011, -0.498)
C13: at (0.726, -0.718, -1.105)
C14: at (-2.886, -0.825, -0.845)
C15: at (-3.987, 1.243, -0.425)
C16: at (-2.848, 1.764, 0.163)
H17: at (4.534, 0.471, -0.447)
H18: at (0.339, -1.184, 2.025)
C19: at (3.451, 0.571, -0.493)
C20: at (0.466, -1.019, 0.966)
C21: at (-4.031, -0.041, -0.932)
C22: at (-1.717, -0.340, -0.262)
H23: at (2.860, -1.146, 2.328)
H24: at (-2.905, -1.835, -1.234)
H25: at (4.313, -0.262, 1.847)
C26: at (3.227, -0.284, 1.775)
H27: at (2.823, 0.625, 2.239)
N28: at (2.839, -0.404, 0.387)

Bonds of each atom but hydrogen, with their lengths:
C3: H7 1.083, C16 1.390, C22 1.395
C9: C13 1.509, C20 1.351, N28 1.371
C11: H1 1.092, C13 1.573, C20 1.517, C22 1.503
F12: C15 1.346
C13: H2 1.090, C9 1.509, H10 1.091, C11 1.573
C14: C21 1.390, C22 1.393, H24 1.082
C15: F12 1.346, C16 1.384, C21 1.381
C16: C3 1.390, H5 1.079, C15 1.384
C19: H4 1.098, H6 1.087, H17 1.089, N28 1.449
C20: C9 1.351, C11 1.517, H18 1.079
C21: H8 1.080, C14 1.390, C15 1.381
C22: C3 1.395, C11 1.503, C14 1.393
C26: H23 1.088, H25 1.089, H27 1.098, N28 1.446
N28: C9 1.371, C19 1.449, C26 1.446

Double bond: C9=C20
Aromatic bonds: C3:C16, C3:C22, C14:C21, C14:C22, C15:C16, C15:C21

SMILES: CN(C)C1=C[C@@H](c2ccc(F)cc2)C1

Atoms in the order of the SMILES: C19, N28, C26, C9, C20, C11, C22, C3, C16, C15, F12, C21, C14, C13